Calculated conformers of CC(=O)C[C@@H]1O[C@H]1c1ccc(Cl)cc1 (gas phase, atoms numbered as in the SMILES, hydrogens last, machine-learned potential, ±0.1 kcal/mol):

conformer,shape,energy above the lowest (kcal/mol)
1,C1-C2-C4-C5 -97°; C2-C4-C5-O6 35°; O6-C7-C8-C9 -163°,0.00
2,C1-C2-C4-C5 86°; C2-C4-C5-O6 -76°; O6-C7-C8-C9 -159°,0.15
3,C1-C2-C4-C5 172°; C2-C4-C5-O6 159°; O6-C7-C8-C9 -166°,0.30